Isomers of C11H17N3O2 (computed, gas phase, 298.15 K, machine-learned potential, ±0.3 kcal/mol)

isomer: ΔH relative to the lowest isomer listed (kcal/mol)
CC(C)O/N=C/c1nc(CN)ccc1CO: 0.0
CC(C)O/N=C\c1nc(CN)ccc1CO: 3.6